Enthalpies of homolysis (calculated, gas phase, 298.15 K, some bonds left out, from a machine-learned potential, ±2 kJ/mol)

CC(=O)Oc1cc(S)on1:

bond: radicals formed, enthalpy of homolysis (kJ/mol)
C-C: [CH3] + O=[C]Oc1cc(S)on1, 396.7
C-O: C[C]=O + [O]c1cc(S)on1, 325.8
C-S: CC(=O)Oc1c[c]on1 + [SH], 389.5
C-H: [CH2]C(=O)Oc1cc(S)on1 + [H], 411.8
C-H: CC(=O)Oc1[c]c(S)on1 + [H], 510.8
S-H: CC(=O)Oc1cc([S])on1 + [H], 327.7

CC(=O)Oc1cc([N+](=O)[O-])no1:

C-C: [CH3] + O=[C]Oc1cc([N+](=O)[O-])no1, 410.4
C-O: C[C]=O + [O]c1cc([N+](=O)[O-])no1, 281.9
C-O: CC([O])=O + O=[N+]([O-])c1c[c]on1, 446.1
C-H: [CH2]C(=O)Oc1cc([N+](=O)[O-])no1 + [H], 411.5
C-H: CC(=O)Oc1[c]c([N+](=O)[O-])no1 + [H], 520.1
C-N: CC(=O)Oc1c[c]no1 + O=[N+][O-], 285.4

CC(=O)c1cc(-c2ccccc2)no1:

C-C: [CH3] + O=[C]c1cc(-c2ccccc2)no1, 371.4
C-C: C[C]=O + [c]1cc(-c2ccccc2)no1, 432.7
C-C: CC(=O)c1c[c]no1 + [c]1ccccc1, 519.2
C-H: [CH2]C(=O)c1cc(-c2ccccc2)no1 + [H], 400.7
C-H: CC(=O)c1[c]c(-c2ccccc2)no1 + [H], 509.4
C-H: CC(=O)c1cc(-c2[c]cccc2)no1 + [H], 471.3
C-H: CC(=O)c1cc(-c2c[c]ccc2)no1 + [H], 472.4
C-H: CC(=O)c1cc(-c2cc[c]cc2)no1 + [H], 472.9

CC(=O)c1cc(-c2ccccc2)on1:

C-C: [CH3] + O=[C]c1cc(-c2ccccc2)on1, 372.3
C-C: C[C]=O + [c]1cc(-c2ccccc2)on1, 427.4
C-C: CC(=O)c1c[c]on1 + [c]1ccccc1, 532.5
C-H: [CH2]C(=O)c1cc(-c2ccccc2)on1 + [H], 400.8
C-H: CC(=O)c1[c]c(-c2ccccc2)on1 + [H], 512.4
C-H: CC(=O)c1cc(-c2[c]cccc2)on1 + [H], 473.4
C-H: CC(=O)c1cc(-c2c[c]ccc2)on1 + [H], 473.1
C-H: CC(=O)c1cc(-c2cc[c]cc2)on1 + [H], 473.4

CC(=O)c1cc(C#N)on1:

C-C: [CH3] + N#Cc1cc([C]=O)no1, 377.0
C-C: C[C]=O + N#Cc1c[c]no1, 427.4
C-C: CC(=O)c1c[c]on1 + [C]#N, 560.5
C-H: [CH2]C(=O)c1cc(C#N)on1 + [H], 400.9
C-H: CC(=O)c1[c]c(C#N)on1 + [H], 519.2

CC(=O)c1cc(C(=O)O)no1:

C-C: [CH3] + O=[C]c1cc(C(=O)O)no1, 372.5
C-C: C[C]=O + O=C(O)c1c[c]on1, 432.8
C-C: CC(=O)c1c[c]no1 + O=[C]O, 446.3
C-O: CC(=O)c1cc([C]=O)no1 + [OH], 459.3
C-H: [CH2]C(=O)c1cc(C(=O)O)no1 + [H], 401.0
C-H: CC(=O)c1[c]c(C(=O)O)no1 + [H], 519.1
O-H: CC(=O)c1cc(C([O])=O)no1 + [H], 467.2

CC(=O)c1cc(C(C)C)on1:

C-C: [CH3] + CC(C)c1cc([C]=O)no1, 370.0
C-C: C[C]=O + CC(C)c1c[c]no1, 425.8
C-C: CC(=O)c1c[c]on1 + C[CH]C, 464.5
C-C: C[CH]c1cc(C(C)=O)no1 + [CH3], 319.7
C-H: [CH2]C(=O)c1cc(C(C)C)on1 + [H], 401.0
C-H: CC(=O)c1[c]c(C(C)C)on1 + [H], 513.2
C-H: C[C](C)c1cc(C(C)=O)no1 + [H], 353.5
C-H: [CH2]C(C)c1cc(C(C)=O)no1 + [H], 430.5

CC(=O)c1cc(C2CC2)on1:

C-C: [CH3] + O=[C]c1cc(C2CC2)on1, 368.2
C-C: C[C]=O + [c]1cc(C2CC2)on1, 422.2
C-C: CC(=O)c1c[c]on1 + [CH]1CC1, 509.9
C-H: [CH2]C(=O)c1cc(C2CC2)on1 + [H], 400.9
C-H: CC(=O)c1[c]c(C2CC2)on1 + [H], 512.5
C-H: CC(=O)c1cc([C]2CC2)on1 + [H], 412.6
C-H: CC(=O)c1cc(C2[CH]C2)on1 + [H], 455.6